Geometry and vibrations of CN(/C=C/CC#N)CN, C6H11N3, calculated (isolated molecules, Å, at the energy minimum)

Vibrational wavenumbers, cm⁻¹: 46, 75, 112, 145, 191, 207, 264, 305, 317, 356, 360, 464, 490, 558, 657, 770, 816, 877, 901, 923, 953, 988, 1052, 1085, 1102, 1149, 1198, 1233, 1239, 1329, 1347, 1376, 1386, 1406, 1428, 1460, 1484, 1494, 1495, 1526, 1668, 1716, 2300, 2979, 3041, 3069, 3075, 3080, 3122, 3128, 3158, 3198, 3510, 3600
Zero-point energy: 107.5 kcal/mol
Entropy at 298.15 K (vibrations below 60 cm^-1 counted as 60): 415.6 J/(mol K)
Rotational constants (GHz): 2.745, 0.858, 0.711

20
CN(/C=C/CC#N)CN C6H11N3
H -1.185 -2.794 -1.577
N -3.673 -1.246 -0.478
H -0.696 1.859 1.524
H 1.590 0.349 2.548
C -2.685 -1.472 -1.033
C -1.417 -1.736 -1.713
C 0.340 1.534 1.441
H 2.529 1.517 0.096
H 0.049 -0.188 2.499
H 2.237 -0.237 0.077
H 0.686 -1.112 -1.621
N 0.520 1.013 0.092
H -1.435 0.334 0.065
C -0.449 0.132 -0.342
N 0.624 0.643 2.547
H -1.576 -1.588 -2.783
C -0.285 -0.880 -1.208
C 1.882 0.733 -0.294
H 0.978 2.410 1.540
H 1.965 0.730 -1.380